Acidities of O=NOc1ccc(O)cc1, calculated (isolated molecules, 298.15 K, machine-learned potential, ±0.5 kcal/mol)

ion formed	atom	deprotonation enthalpy (kcal/mol)
O=NOc1ccc([O-])cc1	O	341.6